Calculated conformers (isolated molecules, atoms numbered as in the SMILES, hydrogens last, ±0.4 kJ/mol)

**CC(C)(C/N=C/c1cccc2ncccc12)c1ncccn1**

conformer: shape | relative energy (kJ/mol)
- 1: C1-C2-C4-N5 -69°; C2-C4-N5-C6 -122°; N5-C6-C7-C8 165°; C1-C2-C17-N18 179° | 0.0
- 2: C1-C2-C4-N5 65°; C2-C4-N5-C6 117°; N5-C6-C7-C8 -180°; C1-C2-C17-N18 6° | 0.1
- 3: C1-C2-C4-N5 60°; C2-C4-N5-C6 122°; N5-C6-C7-C8 176°; C1-C2-C17-N18 115° | 5.0
- 4: C1-C2-C4-N5 63°; C2-C4-N5-C6 112°; N5-C6-C7-C8 -25°; C1-C2-C17-N18 -174° | 5.8
- 5: C1-C2-C4-N5 174°; C2-C4-N5-C6 -117°; N5-C6-C7-C8 17°; C1-C2-C17-N18 110° | 5.8

**CC(C)(C/N=C\c1cccc2ncccc12)c1ncccn1**

- 1: C1-C2-C4-N5 44°; C2-C4-N5-C6 100°; N5-C6-C7-C8 60°; C1-C2-C17-N18 177° | 0.0
- 2: C1-C2-C4-N5 174°; C2-C4-N5-C6 115°; N5-C6-C7-C8 60°; C1-C2-C17-N18 61° | 1.6
- 3: C1-C2-C4-N5 59°; C2-C4-N5-C6 121°; N5-C6-C7-C8 58°; C1-C2-C17-N18 7° | 1.7
- 4: C1-C2-C4-N5 63°; C2-C4-N5-C6 -136°; N5-C6-C7-C8 117°; C1-C2-C17-N18 6° | 5.6
- 5: C1-C2-C4-N5 177°; C2-C4-N5-C6 127°; N5-C6-C7-C8 72°; C1-C2-C17-N18 116° | 6.7

**CC#C/N=C/C=C/[N+](=O)[O-]**

- 1: N4-C5-C6-C7 180°; C6-C7-N8-O9 -180° | 0.0
- 2: N4-C5-C6-C7 0°; C6-C7-N8-O9 0° | 7.4

16
CC#C/N=C/C=C/[N+](=O)[O-] conformer 1, 0.0 kJ/mol
C -2.9534 -2.1756 -2.3771
C -2.1652 -1.4837 -1.3639
C -1.4943 -0.9105 -0.5367
N -0.8446 -0.2955 0.4655
C 0.3090 0.2231 0.2287
C 1.0150 0.8879 1.3033
C 2.2133 1.4398 1.1072
N 2.9104 2.1036 2.1953
O 4.0042 2.5784 1.9130
O 2.3820 2.1476 3.2953
H -2.5146 -3.1478 -2.5961
H -3.9755 -2.3315 -2.0384
H -2.9789 -1.6030 -3.3023
H 0.7731 0.1777 -0.7566
H 0.5478 0.9299 2.2769
H 2.7717 1.4596 0.1858

16
CC#C/N=C/C=C/[N+](=O)[O-] conformer 2, 7.4 kJ/mol
C 1.3704 -4.0251 0.2800
C 0.8582 -2.6611 0.2164
C 0.4348 -1.5295 0.1627
N -0.1332 -0.3135 0.1726
C 0.4401 0.6481 -0.4594
C -0.1446 1.9847 -0.4715
C -1.2812 2.2769 0.1602
N -1.8170 3.6270 0.1125
O -1.2111 4.4852 -0.5129
O -2.8653 3.8032 0.7207
H 1.5340 -4.3202 1.3151
H 0.6530 -4.7184 -0.1558
H 2.3108 -4.1209 -0.2581
H 1.3725 0.5001 -1.0015
H 0.3642 2.7680 -1.0147
H -1.8857 1.5956 0.7338

**CC#C/N=C/C=C\[N+](=O)[O-]**

- 1: N4-C5-C6-C7 180°; C6-C7-N8-O9 0° | 0.0
- 2: N4-C5-C6-C7 25°; C6-C7-N8-O9 -119° | 26.2

16
CC#C/N=C/C=C\[N+](=O)[O-] conformer 1, 0.0 kJ/mol
C 4.1400 0.5785 -0.2211
C 2.6983 0.6006 -0.4378
C 1.5011 0.6116 -0.6107
N 0.1946 0.7040 -0.9071
C -0.6521 0.0676 -0.1698
C -2.0508 0.2020 -0.5361
C -3.1447 -0.3296 0.0223
N -3.1579 -1.2051 1.1797
O -2.1044 -1.5035 1.7261
O -4.2649 -1.5917 1.5324
H 4.6386 0.0946 -1.0593
H 4.3961 0.0393 0.6882
H 4.5277 1.5927 -0.1427
H -0.3581 -0.5376 0.6781
H -2.2211 0.8336 -1.3987
H -4.1424 -0.1569 -0.3433

16
CC#C/N=C/C=C\[N+](=O)[O-] conformer 2, 26.2 kJ/mol
C 1.5400 3.4593 0.9868
C 0.8821 2.2152 0.6043
C 0.3351 1.1855 0.2843
N -0.2127 0.0559 -0.1930
C -0.9566 -0.6537 0.5741
C -1.5618 -1.8894 0.0855
C -1.1185 -2.6520 -0.9127
N 0.1102 -2.3822 -1.6570
O -0.0355 -2.1848 -2.8532
O 1.1698 -2.4303 -1.0587
H 2.4661 3.5907 0.4307
H 0.8933 4.3081 0.7694
H 1.7699 3.4728 2.0502
H -1.1834 -0.3543 1.5967
H -2.4664 -2.2180 0.5785
H -1.6315 -3.5229 -1.2859

**CC#C/N=C\C=C/[N+](=O)[O-]**

- 1: N4-C5-C6-C7 -180°; C6-C7-N8-O9 -179° | 0.0
- 2: N4-C5-C6-C7 48°; C6-C7-N8-O9 34° | 14.5

16
CC#C/N=C\C=C/[N+](=O)[O-] conformer 1, 0.0 kJ/mol
C 0.5842 -3.2540 1.8214
C -0.2010 -2.1697 1.2421
C -0.8555 -1.2682 0.7688
N -1.7059 -0.3433 0.2955
C -1.2788 0.7042 -0.3267
C 0.1349 0.9634 -0.5686
C 0.7253 1.9923 -1.1868
N 0.0416 3.1321 -1.7756
O 0.7700 3.9585 -2.3105
O -1.1772 3.2078 -1.7110
H -0.0449 -4.1130 2.0458
H 1.0533 -2.9255 2.7474
H 1.3717 -3.5714 1.1403
H -2.0195 1.4049 -0.6758
H 0.8106 0.2042 -0.1922
H 1.7912 2.0777 -1.3140

16
CC#C/N=C\C=C/[N+](=O)[O-] conformer 2, 14.5 kJ/mol
C -0.7478 2.6152 -0.7862
C -0.2402 1.6944 0.2235
C 0.1908 0.8943 1.0214
N 0.7376 0.0948 1.9513
C 0.6392 -1.1815 1.8570
C -0.1091 -1.9498 0.8502
C -0.1332 -1.8245 -0.4756
N 0.7162 -0.9119 -1.2247
O 1.8414 -0.6862 -0.8151
O 0.2210 -0.4505 -2.2461
H -1.7979 2.8370 -0.6023
H -0.1952 3.5525 -0.7680
H -0.6580 2.1752 -1.7783
H 1.0808 -1.7565 2.6635
H -0.7571 -2.7199 1.2529
H -0.7882 -2.3827 -1.1235

**CC#C/N=C\C=C\[N+](=O)[O-]**

- 1: N4-C5-C6-C7 180°; C6-C7-N8-O9 180° | 0.0
- 2: N4-C5-C6-C7 1°; C6-C7-N8-O9 0° | 7.5

16
CC#C/N=C\C=C\[N+](=O)[O-] conformer 1, 0.0 kJ/mol
C -0.0776 -3.5734 0.3740
C -0.7472 -2.2778 0.3636
C -1.2989 -1.2012 0.3542
N -2.0296 -0.0730 0.3715
C -1.4678 1.0658 0.1574
C -0.0552 1.2695 -0.1149
C 0.4285 2.4929 -0.3283
N 1.8418 2.6972 -0.6039
O 2.1818 3.8592 -0.7909
O 2.5840 1.7281 -0.6324
H -0.2130 -4.0605 1.3380
H 0.9891 -3.4701 0.1869
H -0.5001 -4.2227 -0.3909
H -2.1139 1.9364 0.1851
H 0.6058 0.4138 -0.1442
H -0.1279 3.4158 -0.3251

16
CC#C/N=C\C=C\[N+](=O)[O-] conformer 2, 7.5 kJ/mol
C -0.6907 -0.0032 3.0578
C -0.8952 -0.5846 1.7363
C -1.0495 -1.0423 0.6247
N -1.3352 -1.6576 -0.5269
C -0.8004 -1.3266 -1.6511
C 0.1766 -0.2839 -1.9492
C 0.7423 0.5485 -1.0711
N 1.7062 1.5376 -1.5403
O 1.9859 1.5860 -2.7283
O 2.1735 2.2663 -0.6734
H -1.5173 0.6626 3.3013
H 0.2326 0.5717 3.1013
H -0.6522 -0.7815 3.8175
H -1.1271 -1.9108 -2.5031
H 0.4702 -0.1791 -2.9855
H 0.5803 0.5968 -0.0101